A relaxed molecule: computed positions (Å); atoms in the order of the SMILES, hydrogens last

# COC[C@H]1C=C1C(=O)OC

20
COC[C@H]1C=C1C(=O)OC
C 0.361 -0.789 -2.512
O 1.611 -0.126 -2.482
C 1.662 0.887 -1.504
C 1.705 0.352 -0.091
C 1.341 1.250 1.069
C 0.486 0.315 0.784
C -0.754 -0.389 1.108
O -1.118 -1.408 0.575
O -1.429 0.236 2.081
C -2.646 -0.418 2.460
H 0.403 -1.505 -3.328
H 0.149 -1.314 -1.580
H -0.448 -0.075 -2.702
H 2.575 1.445 -1.711
H 0.808 1.569 -1.608
H 2.476 -0.399 0.064
H 1.643 2.068 1.695
H -3.069 0.195 3.247
H -3.322 -0.477 1.612
H -2.436 -1.421 2.822